Geometry (calculated, isolated molecules, Å, at the energy minimum)

26
C8H12N2O4
C -1.4468 -0.5465 -0.6939
N 2.7724 -2.6404 0.4075
C -1.4059 0.3234 0.5424
H 0.4566 -0.0303 -1.5502
C -0.7431 -0.4492 1.6530
O 1.2578 -1.5501 2.2011
H -0.4985 0.1897 2.4981
H -1.9549 -0.0365 -1.5096
O -0.5852 1.4873 0.3173
C -0.0452 -0.9036 -1.1347
H -0.0671 -1.6561 -1.9154
C 0.5326 -1.1822 1.2885
O 2.1578 -2.1614 -1.7157
H 3.6198 -3.0475 0.0614
H 2.5990 -2.4661 1.3853
C -0.2028 3.6197 -0.5852
H -0.7366 4.4816 -0.9686
H -2.4014 0.6563 0.8285
H 0.5540 3.3101 -1.3045
C 1.9627 -2.1009 -0.5187
O -2.3000 2.4505 -0.7738
C -1.1646 2.4903 -0.3767
H -2.0156 -1.4476 -0.4563
H -1.4345 -1.2127 2.0150
N 0.7860 -1.4397 -0.0399
H 0.3036 3.8619 0.3452

Structure: CC(=O)O[C@H]1CCN(C(N)=O)C(=O)C1

24
C8H11NO4
H 0.7807 -1.5116 1.5795
H -0.0527 -1.9551 -2.7997
N -0.5568 1.8769 0.2255
C 0.3369 -0.7199 0.9799
C -1.0105 3.0801 -0.3059
H 1.6449 0.8260 1.6275
H -1.6894 -0.8288 1.7267
H 1.3936 2.2793 -0.3244
O -0.1520 -1.3011 -0.2462
C 0.7509 1.4070 -0.2431
O -2.5313 1.5290 1.3099
H -0.9639 -3.1357 -1.8724
O 1.7030 -2.5691 -0.3450
C 0.0371 -2.7618 -2.0745
C -0.8653 -0.1214 1.6710
C 0.6471 -2.2320 -0.8130
H 2.2389 -0.0556 0.2225
C -1.4116 1.1464 1.0512
H 0.6330 1.0003 -1.2478
O -0.3572 3.7268 -1.0888
H 0.6634 -3.5509 -2.4735
H -1.9966 3.3649 0.0633
C 1.3484 0.3684 0.6816
H -0.5905 0.1379 2.6956

Structure: CC(=O)O[C@H]1CCN(C=O)C(=O)C1

22
C7H10BrNO3
H 1.1698 -0.7636 -3.8593
N -0.3484 -0.5535 -0.3119
C -1.1821 0.5209 -0.0745
H 0.8964 -1.2977 2.7290
H -0.7235 -1.7145 2.1666
C 1.0498 0.2679 -3.5399
H 1.5653 -0.5027 0.5322
H 0.1517 0.6667 -4.0089
C 0.6410 -1.0776 0.6187
Br -0.9623 0.5576 4.1672
H -1.8220 1.7859 1.4839
O 0.0426 -0.6781 -1.6454
C 0.1039 -1.0151 2.0390
C -1.5242 0.7456 1.3869
H 0.4349 1.1047 2.2162
O 1.3321 1.1564 -1.3122
C 0.8673 0.3489 -2.0601
O -1.6682 1.1745 -0.9685
H -2.3911 0.1254 1.6220
H 1.9074 0.8657 -3.8268
C -0.3804 0.3908 2.3145
H 0.8400 -2.1084 0.3312

Structure: CC(=O)ON1CC[C@H](Br)CC1=O